Heats of reaction (calculated, isolated molecules, 298.15 K, machine-learned potential, ±0.03 eV)

reaction: ΔH (eV)
- ON=CC1(Cl)CO1 + hydrogen, [H][H] = ONCC1(Cl)CO1: -0.813
- ON=CC1(Cl)CO1 = ON=CC1=CO1 + hydrogen chloride, Cl: 2.483
- ON=CC1(Cl)CO1 + water, O = ON=CC1(O)CO1 + hydrogen chloride, Cl: -0.160
- ON=CC1(Cl)CO1 + chlorine, ClCl = ON=CC1(Cl)OC1Cl + hydrogen chloride, Cl: -1.209
- ON=CC1(Cl)CO1 + methane, C = C=NO + CC1(Cl)CO1: 0.071
- ON=CC1(Cl)CO1 + water, O = OCC(O)(Cl)C=NO: -1.213
- CCCCc1cccc(C(C)=O)c1 + nitric acid, O[N+](=O)[O-] = CCCCc1cccc(C(C)=O)c1[N+](=O)[O-] + water, O: -1.014
- CCCCc1cccc(C(C)=O)c1 + water, O = CCCCc1cccc(C(C)(O)O)c1: -0.122
- CCCCc1cccc(C(C)=O)c1 + methanol, CO = CCCCc1cccc(C(C)(O)OC)c1: -0.304
- CCCCc1cccc(C(C)=O)c1 + chlorine, ClCl = CCC(Cl)Cc1cccc(C(C)=O)c1 + hydrogen chloride, Cl: -1.381
- CCCCc1cccc(C(C)=O)c1 + chlorine, ClCl = CCCCc1ccc(Cl)c(C(C)=O)c1 + hydrogen chloride, Cl: -1.097
- CCCCc1cccc(C(C)=O)c1 + hydrogen cyanide, C#N = CCCCc1cccc(C(C)(O)C#N)c1: -0.350
- CCCCc1cccc(C(C)=O)c1 + chlorine, ClCl = CCCC(Cl)c1cccc(C(C)=O)c1 + hydrogen chloride, Cl: -1.309
- CCCCc1cccc(C(C)=O)c1 + methane, C = propane, CCC + CCc1cccc(C(C)=O)c1: 0.132
- CC(=O)Nc1ccccc1C(C)C + methane, C = ethane, CC + CCc1ccccc1NC(C)=O: 0.124
- CC(=O)Nc1ccccc1C(C)C + nitric acid, O[N+](=O)[O-] = CC(=O)Nc1cc([N+](=O)[O-])ccc1C(C)C + water, O: -1.337
- CC(=O)Nc1ccccc1C(C)C + chlorine, ClCl = CC(=O)Nc1ccc(Cl)cc1C(C)C + hydrogen chloride, Cl: -1.284
- CC(=O)Nc1ccccc1C(C)C + chlorine, ClCl = CC(=O)Nc1cc(Cl)ccc1C(C)C + hydrogen chloride, Cl: -1.279
- CC(=O)Nc1ccccc1C(C)C + chlorine, ClCl = CC(=O)Nc1ccccc1C(C)CCl + hydrogen chloride, Cl: -1.262
- CC(=O)Nc1ccccc1C(C)C + methane, C = CC(=O)Nc1ccccc1C + propane, CCC: 0.095
- CC(=O)Nc1ccccc1C(C)C + water, O = acetic acid, CC(=O)O + CC(C)c1ccccc1N: 0.023
- CC(=O)Nc1ccccc1C(C)C + nitric acid, O[N+](=O)[O-] = CC(=O)Nc1ccc([N+](=O)[O-])cc1C(C)C + water, O: -1.391
- CC(=NO)OC(F)(F)F + chlorine, ClCl = ON=C(CCl)OC(F)(F)F + hydrogen chloride, Cl: -0.976
- CC(=NO)OC(F)(F)F + methane, C = ethane, CC + ON=COC(F)(F)F: 0.359
- CC(=NO)OC(F)(F)F + hydrogen, [H][H] = CC(NO)OC(F)(F)F: -0.771